# Computed isomers (gas phase, 298.15 K)

## C8H11BN4O3 (±1.1 kJ/mol)

isomer: ΔH relative to the lowest isomer listed (kJ/mol)
CC(=O)N[C@H]1c2nnncc2C[C@H]1B(O)O: 9.3
CC(=O)N[C@H]1c2nnncc2C[C@@H]1B(O)O: 0.0

## C12H21N3O4S (±1.3 kJ/mol)

COC(=O)[C@H]1CC[C@H]1NS(=O)(=O)[C@H]1C[C@H]2NC[C@@H]2CN1: 33.6
COC(=O)[C@H]1CC[C@H]1NS(=O)(=O)[C@H]1C[C@@H]2NC[C@H]2CN1: 25.9
COC(=O)[C@H]1CC[C@H]1NS(=O)(=O)[C@@H]1C[C@H]2NC[C@@H]2CN1: 35.8
COC(=O)[C@H]1CC[C@H]1NS(=O)(=O)[C@H]1C[C@H]2NC[C@H]2CN1: 0.0

## C10H13NO (±2 kJ/mol)

CC[C@H](O)/C=C/c1ccncc1: 71.4
C/N=C(/O)CCc1ccccc1: 16.2
N#CC/C=C/[C@H](C=O)C1CCC1: 194.7
C/N=C(\Cc1ccccc1)OC: 67.6
CC(=O)C[C@H](N)c1ccccc1: 0.0

## C9H10O2 (±0.9 kJ/mol)

C#C[C@H]1COC(=O)[C@H]1C1CC1: 2.2
C#C[C@H]1COC(=O)[C@@H]1C1CC1: 0.0

## C8H10FNO2S (±2 kJ/mol)

CNCS(=O)(=O)c1ccccc1F: 93.6
O=S(=O)(CF)NCc1ccccc1: 61.5
NS(=O)(=O)CCc1cccc(F)c1: 0.0
Cc1cc(F)c(S(C)(=O)=O)c(C)n1: 45.2
CS(=O)(=O)[C@H](F)Cc1ccncc1: 62.3
O=S(=O)(Cc1ccccc1)NCF: 12.4
CNc1c(F)cccc1S(C)(=O)=O: 59.5
OCCN(O)c1ccc(F)c(S)c1: 192.2

## C10H14O2 (±0.9 kJ/mol)

C=CC/C=C\C(=O)OCCC=C: 6.1
C=CC/C=C/C(=O)OCCC=C: 0.0

## C9H15N5O (±1 kJ/mol)

CC(=O)[C@H](Cc1nnn[nH]1)[C@H]1CCNC1: 0.0
CC(=O)[C@H](Cc1nnn[nH]1)[C@@H]1CCNC1: 2.4

## C8H13NO (±1.9 kJ/mol)

C=CCC/N=C/CC(C)=O: 36.4
CC(=O)/C=N/CC1CCC1: 56.0
C(=N\CC1CCC1)/[C@H]1CO1: 176.9
CC(=O)CC#CCN(C)C: 136.9
CC(C)CC#CCC(N)=O: 0.0
CCCC#CCNC(C)=O: 34.9